## Computed torsional energies (isolated molecules, the rest relaxed at each angle, atoms numbered as in the SMILES, hydrogens last, from a machine-learned potential, ±0.1 kcal/mol)

### Nc1ccc([C@@H]2C=CC=CC2=O)cc1

{"c4_c5_c6_c7_angle_degrees": 0, "torsional_energy_kcal_per_mol": 0.8}
{"c4_c5_c6_c7_angle_degrees": 30, "torsional_energy_kcal_per_mol": 0.0}
{"c4_c5_c6_c7_angle_degrees": 60, "torsional_energy_kcal_per_mol": 0.4}
{"c4_c5_c6_c7_angle_degrees": 90, "torsional_energy_kcal_per_mol": 1.4}
{"c4_c5_c6_c7_angle_degrees": 120, "torsional_energy_kcal_per_mol": 2.2}
{"c4_c5_c6_c7_angle_degrees": 150, "torsional_energy_kcal_per_mol": 2.5}
{"c4_c5_c6_c7_angle_degrees": 180, "torsional_energy_kcal_per_mol": 0.9}
{"c4_c5_c6_c7_angle_degrees": 210, "torsional_energy_kcal_per_mol": 0.1}
{"c4_c5_c6_c7_angle_degrees": 240, "torsional_energy_kcal_per_mol": 0.6}
{"c4_c5_c6_c7_angle_degrees": 270, "torsional_energy_kcal_per_mol": 1.5}
{"c4_c5_c6_c7_angle_degrees": 300, "torsional_energy_kcal_per_mol": 2.3}
{"c4_c5_c6_c7_angle_degrees": 330, "torsional_energy_kcal_per_mol": 2.5}

### N=CC(N)=O

{"n1_c2_c3_n4_angle_degrees": 0, "torsional_energy_kcal_per_mol": 3.4}
{"n1_c2_c3_n4_angle_degrees": 30, "torsional_energy_kcal_per_mol": 3.0}
{"n1_c2_c3_n4_angle_degrees": 60, "torsional_energy_kcal_per_mol": 4.2}
{"n1_c2_c3_n4_angle_degrees": 90, "torsional_energy_kcal_per_mol": 5.7}
{"n1_c2_c3_n4_angle_degrees": 120, "torsional_energy_kcal_per_mol": 4.6}
{"n1_c2_c3_n4_angle_degrees": 150, "torsional_energy_kcal_per_mol": 1.4}
{"n1_c2_c3_n4_angle_degrees": 180, "torsional_energy_kcal_per_mol": 0.0}
{"n1_c2_c3_n4_angle_degrees": 210, "torsional_energy_kcal_per_mol": 1.4}
{"n1_c2_c3_n4_angle_degrees": 240, "torsional_energy_kcal_per_mol": 4.6}
{"n1_c2_c3_n4_angle_degrees": 270, "torsional_energy_kcal_per_mol": 5.7}
{"n1_c2_c3_n4_angle_degrees": 300, "torsional_energy_kcal_per_mol": 4.2}
{"n1_c2_c3_n4_angle_degrees": 330, "torsional_energy_kcal_per_mol": 3.0}